# Calculated conformers (isolated molecules, atoms numbered as in the SMILES, hydrogens last, machine-learned potential, ±0.1 kcal/mol)

## FC(F)c1cnnn1/C=N/c1ccsn1

conformer: shape | ΔE (kcal/mol)
1: F1-C2-C4-C5 -106°; N7-N8-C9-N10 -172°; C9-N10-C11-C12 -162° | 0.00
2: F1-C2-C4-C5 -121°; N7-N8-C9-N10 -177°; C9-N10-C11-C12 -159° | 2.73
3: F1-C2-C4-C5 -121°; N7-N8-C9-N10 4°; C9-N10-C11-C12 -162° | 4.79
4: F1-C2-C4-C5 -2°; N7-N8-C9-N10 -3°; C9-N10-C11-C12 -162° | 5.52

## FC(F)c1cnnn1/C=N\c1ccsn1

1: F1-C2-C4-C5 -128°; N7-N8-C9-N10 -149°; C9-N10-C11-C12 -136° | 0.00
2: F1-C2-C4-C5 -118°; N7-N8-C9-N10 -30°; C9-N10-C11-C12 124° | 1.30
3: F1-C2-C4-C5 -46°; N7-N8-C9-N10 -141°; C9-N10-C11-C12 -143° | 2.44
4: F1-C2-C4-C5 -46°; N7-N8-C9-N10 -137°; C9-N10-C11-C12 58° | 2.46
5: F1-C2-C4-C5 -8°; N7-N8-C9-N10 24°; C9-N10-C11-C12 -120° | 2.82